Bond lengths and angles (computed, isolated molecules, atoms numbered as in the SMILES, hydrogens last)

**CS/C=N/OC(=O)CF**

bond,length (Å)
C1-S2,1.798
S2-C3,1.726
C3=N4,1.278
N4-O5,1.429
O5-C6,1.348
C6=O7,1.195
C6-C8,1.514
C8-F9,1.372

angle,value (degrees)
C1-S2-C3,100.2
S2-C3-N4,121.5
C3-N4-O5,107.4
N4-O5-C6,111.8
O5-C6-O7,127.1
O5-C6-C8,111.2
O7-C6-C8,121.7
C6-C8-F9,113.6

**CS/C=N\OC(=O)CF**

bond,length (Å)
C1-S2,1.806
S2-C3,1.733
C3=N4,1.278
N4-O5,1.417
O5-C6,1.369
C6=O7,1.189
C6-C8,1.515
C8-F9,1.367

angle,value (degrees)
C1-S2-C3,98.3
S2-C3-N4,126.1
C3-N4-O5,108.8
N4-O5-C6,112.5
O5-C6-O7,118.8
O5-C6-C8,116.1
O7-C6-C8,125.1
C6-C8-F9,108.5

**CS/C=N\OC(=O)CN**

bond,length (Å)
C1-S2,1.805
S2-C3,1.738
C3=N4,1.278
N4-O5,1.417
O5-C6,1.368
C6=O7,1.192
C6-C8,1.518
C8-N9,1.444

angle,value (degrees)
C1-S2-C3,98.3
S2-C3-N4,126.6
C3-N4-O5,108.3
N4-O5-C6,112.9
O5-C6-O7,125.4
O5-C6-C8,108.5
O7-C6-C8,126.1
C6-C8-N9,114.6

**CS/C=N\OC(=O)CN(C)C**

bond,length (Å)
C1-S2,1.805
S2-C3,1.738
C3=N4,1.277
N4-O5,1.416
O5-C6,1.373
C6=O7,1.192
C6-C8,1.523
C8-N9,1.437
N9-C10,1.454
N9-C11,1.453

angle,value (degrees)
C1-S2-C3,98.4
S2-C3-N4,126.4
C3-N4-O5,108.3
N4-O5-C6,112.9
O5-C6-O7,124.9
O5-C6-C8,107.7
O7-C6-C8,127.4
C6-C8-N9,116.4
C8-N9-C10,113.8
C8-N9-C11,113.4
C10-N9-C11,112.2